## Bonds broken and formed (calculated, gas phase, 298.15 K, bond dissociation enthalpies in kJ/mol, ±2 kJ/mol)

C[N+]([O-])=CC(F)(F)F + N → C[N+]([O-])=CN + FC(F)F; broken C-C in C[N+]([O-])=CC(F)(F)F 451.8, N-H in N 448.6; formed C-N in C[N+]([O-])=CN 470.1, C-H in FC(F)F 446.1; ΔH 900.4 - 916.2 = -15.8 kJ/mol

C[N+]([O-])=CC1CO1 + F → FC1CO1 + C=[N+](C)[O-]; broken C-C in C[N+]([O-])=CC1CO1 469.1, F-H in F 570.3; formed C-F in FC1CO1 511.6, C-H in C=[N+](C)[O-] 478.7; ΔH 1039.4 - 990.3 = 49.1 kJ/mol